## Bonds broken and formed, computed (isolated molecules, 298.15 K, bond dissociation enthalpies in kcal/mol, ±0.5 kcal/mol)

CC(=O)NCC(F)F + Br (hydrogen bromide) -> CC(=O)NCC(F)Br + F (hydrogen fluoride); broken C-F in CC(=O)NCC(F)F 121.8, Br-H in Br (hydrogen bromide) 87.2; formed C-Br in CC(=O)NCC(F)Br 71.6, F-H in F (hydrogen fluoride) 136.3; ΔH 209.0 - 207.9 = 1.1 kcal/mol